**Calculated bond strengths (isolated molecules, 298.15 K, some bonds left out, ±0.5 kcal/mol)**

**Cc1ccc(-c2cc[nH]n2)cc1**

bond	radicals formed	bond dissociation enthalpy (kcal/mol)
C-H	[CH2]c1ccc(-c2cc[nH]n2)cc1 + hydrogen atom ([H])	88.4
N-H	Cc1ccc(C2=N[N]C=C2)cc1 + hydrogen atom ([H])	100.3
C-C	methyl radical ([CH3]) + [c]1ccc(-c2cc[nH]n2)cc1	103.4
C-H	Cc1c[c]c(-c2cc[nH]n2)cc1 + hydrogen atom ([H])	112.1
C-H	Cc1[c]cc(-c2cc[nH]n2)cc1 + hydrogen atom ([H])	112.4
C-H	Cc1ccc(-c2c[c][nH]n2)cc1 + hydrogen atom ([H])	119.5
C-H	Cc1ccc(-c2[c]c[nH]n2)cc1 + hydrogen atom ([H])	120.1
C-C	Cc1cc[c]cc1 + [c]1cc[nH]n1	124.4

**CC(O)=CCC(=O)O**

bond	radicals formed	bond dissociation enthalpy (kcal/mol)
C-H	CC(O)=C[CH]C(=O)O + hydrogen atom ([H])	74.8
C-C	[CH2]C=C(C)O + O=[C]O	78.9
C-H	[CH2]C(O)=CCC(=O)O + hydrogen atom ([H])	89.9
C-C	[CH]=C(C)O + [CH2]C(=O)O	100.9
C-C	methyl radical ([CH3]) + O=C(O)CC=[C]O	103.2
C-O	CC(O)=CC[C]=O + hydroxyl radical ([OH])	110.6
C-O	C[C]=CCC(=O)O + hydroxyl radical ([OH])	112.0
C-H	CC(O)=[C]CC(=O)O + hydrogen atom ([H])	112.2